Electron affinities of radicals (computed, isolated molecules, 298.15 K, from a machine-learned potential, ±0.5 kcal/mol)

radical                    anion                       electron affinity (kcal/mol)
COCCC(=O)OCc1ccc([NH])cc1  COCCC(=O)OCc1ccc([NH-])cc1  44.9
COC[CH]C(=O)OCc1ccc(N)cc1  COC[CH-]C(=O)OCc1ccc(N)cc1  47.6
C#C[CH]S(=O)(=O)NCC=C      C#C[CH-]S(=O)(=O)NCC=C      56.3
C#CCS(=O)(=O)[N]CC=C       C#CCS(=O)(=O)[N-]CC=C       74.4
[C]#CCS(=O)(=O)NCC=C       [C-]#CCS(=O)(=O)NCC=C       87.9